Calculated positions (Å), relaxed positions (Å), forces (eV/Å, ±0.009) and work on the way back, half of force times distance (eV), a distorted molecule. Atoms in the order of the SMILES, hydrogens last

# OCCCO[SiH2]C(F)F

Positions:
O1 -1.208 2.092 -0.209
C2 -1.398 1.205 0.880
C3 -1.979 -0.153 0.472
C4 -0.999 -0.946 -0.374
O5 0.126 -1.263 0.423
Si6 1.625 -1.410 -0.189
C7 2.343 0.411 -0.325
F8 3.606 0.291 -0.947
F9 1.513 1.122 -1.147
H10 -0.322 1.834 -0.607
H11 -0.512 1.082 1.456
H12 -2.158 1.763 1.495
H13 -2.901 0.089 -0.126
H14 -2.228 -0.731 1.330
H15 -1.536 -1.901 -0.688
H16 -0.736 -0.394 -1.253
H17 1.680 -1.986 -1.517
H18 2.468 -2.115 0.769
H19 2.507 0.949 0.616

Relaxed positions:
O1 -1.176 2.081 -0.233
C2 -1.399 1.225 0.876
C3 -1.973 -0.120 0.463
C4 -1.025 -0.947 -0.373
O5 0.123 -1.294 0.412
Si6 1.632 -1.390 -0.179
C7 2.357 0.370 -0.337
F8 3.578 0.321 -0.948
F9 1.536 1.131 -1.153
H10 -0.323 1.871 -0.618
H11 -0.478 1.080 1.449
H12 -2.110 1.738 1.521
H13 -2.884 0.049 -0.115
H14 -2.242 -0.687 1.357
H15 -1.506 -1.870 -0.698
H16 -0.725 -0.390 -1.264
H17 1.681 -1.971 -1.532
H18 2.457 -2.129 0.785
H19 2.477 0.934 0.589

Forces:
O1 2.234 -0.948 -0.999
C2 -2.203 0.789 0.410
C3 -0.103 1.437 -1.391
C4 -1.805 -1.397 0.292
O5 0.219 -0.295 -0.035
Si6 0.420 1.230 0.548
C7 0.864 -1.812 -0.144
F8 -1.153 0.455 0.398
F9 0.220 0.450 -0.074
H10 -1.754 0.733 0.531
H11 0.825 -0.058 0.507
H12 0.740 -0.815 -0.215
H13 0.771 -0.540 0.506
H14 -0.319 -0.381 0.729
H15 0.893 1.021 0.212
H16 0.294 0.306 -0.610
H17 -0.058 -0.147 -0.412
H18 0.044 -0.167 0.122
H19 -0.131 0.141 -0.374

Work:
O1 0.053
C2 0.008
C3 0.030
C4 0.024
O5 0.004
Si6 0.017
C7 0.044
F8 0.023
F9 0.005
H10 0.012
H11 0.012
H12 0.025
H13 0.020
H14 0.004
H15 0.028
H16 0.006
H17 0.002
H18 0.002
H19 0.006

Sum of the work: 0.324 eV. Energy above the relaxed shape: 0.330 eV